# Tautomers (computed, gas phase, 298.15 K, ±2 kJ/mol)

tautomer A: tautomer B; ΔH (A to B) (kJ/mol); ΔG (A to B) (kJ/mol); B at equilibrium (%)
- CC(=O)Oc1nccc(C(=N)O)n1: CC(=O)Oc1nccc(C(N)=O)n1; -49.7; -51.7; >99
- C=C(O)Oc1nccc(C(=N)O)n1: CC(=O)Oc1nccc(C(N)=O)n1; -142.4; -148.9; >99
- C=C(O)Oc1nccc(C(N)=O)n1: CC(=O)Oc1nccc(C(N)=O)n1; -93.0; -97.4; >99